Conformers of CC[C@H]1CC[C@@H]1P(C)C (computed, gas phase, atoms numbered as in the SMILES, hydrogens last, from a machine-learned potential, ±0.1 kcal/mol)

conformer: shape | energy above the lowest (kcal/mol)
- 1: C1-C2-C3-C4 66°; C5-C6-P7-C8 175° | 0.00
- 2: C1-C2-C3-C4 -175°; C5-C6-P7-C8 -49° | 0.46
- 3: C1-C2-C3-C4 -173°; C5-C6-P7-C8 -164° | 0.90
- 4: C1-C2-C3-C4 -57°; C5-C6-P7-C8 -46° | 1.65
- 5: C1-C2-C3-C4 -63°; C5-C6-P7-C8 -172° | 1.91